Computed bonds broken and formed (isolated molecules, 298.15 K, bond dissociation enthalpies in kcal/mol, from a machine-learned potential, ±0.5 kcal/mol)

CS(=O)(=O)CSCCO + hydrogen ([H][H]) → dimethyl sulfone (CS(C)(=O)=O) + OCCS; broken C-S in CS(=O)(=O)CSCCO 77.7, H-H in hydrogen ([H][H]) 104.1; formed C-H in dimethyl sulfone (CS(C)(=O)=O) 104.6, S-H in OCCS 87.3; ΔH 181.8 - 191.9 = -10.1 kcal/mol

CS(=O)CSCC(F)(F)F + hydrogen chloride (Cl) → CS(=O)CCl + FC(F)(F)CS; broken C-S in CS(=O)CSCC(F)(F)F 75.5, Cl-H in hydrogen chloride (Cl) 103.0; formed C-Cl in CS(=O)CCl 81.5, S-H in FC(F)(F)CS 87.9; ΔH 178.5 - 169.4 = 9.1 kcal/mol